Computed tautomeric equilibria (isolated molecules, 298.15 K, ±0.02 eV)

tautomer A	tautomer B	ΔH (A to B) (eV)	ΔG (A to B) (eV)	B at equilibrium (%)
COC(=O)CCC(=O)OO	COC(=O)CC=C(O)OO	1.111	1.107	<1
COC(=O)CCC(=O)OO	COC(O)=CC=C(O)OO	2.037	1.990	<1
COC(=O)CCC(=O)OO	COC(O)=CCC(=O)OO	1.106	1.099	<1
COC(=O)CCCC(=O)O	COC(=O)CCC=C(O)O	0.872	0.922	<1
COC(=O)CCCC(=O)O	COC(O)=CCC=C(O)O	2.119	2.149	<1
COC(=O)CCCC(=O)O	COC(O)=CCCC(=O)O	0.998	1.036	<1
COC(=O)CCCC(C)=O	COC(=O)CCC=C(C)O	0.325	0.352	<1
COC(=O)CCCC(C)=O	C=C(O)CCC=C(O)OC	1.657	1.649	<1
COC(=O)CCCC(C)=O	C=C(O)CCCC(=O)OC	0.522	0.526	<1
COC(=O)CCCC(C)=O	COC(O)=CCCC(C)=O	1.013	1.014	<1
COC(=O)CCCF	COC(O)=CCCF	1.109	1.104	<1
COC(=O)CCCN	COC(O)=CCCN	0.966	0.995	<1
COC(=O)CCON=O	COC(O)=CCON=O	1.059	1.055	<1